## Proton affinities (computed, gas phase, 298.15 K, machine-learned potential, ±0.5 kcal/mol)

### CCCC(O)CC(C)C

| ion formed | atom | proton affinity (kcal/mol) |
| --- | --- | --- |
| CCCC([OH2+])CC(C)C | O | 195.7 |

### CCCC(O)CCN

| ion formed | atom | proton affinity (kcal/mol) |
| --- | --- | --- |
| CCCC(O)CC[NH3+] | N | 229.3 |

### CCCC(O)COC(C)=O

| ion formed | atom | proton affinity (kcal/mol) |
| --- | --- | --- |
| CCCC(O)COC(C)=[OH+] | O | 210.8 |
| CCCC(O)C[OH+]C(C)=O | O | 189.0 |

### CCCC(O)COS(C)(=O)=O

| ion formed | atom | proton affinity (kcal/mol) |
| --- | --- | --- |
| CCCC(O)COS(C)(=O)=[OH+] | O | 204.3 |
| CCCC([OH2+])COS(C)(=O)=O | O | 204.2 |
| CCCC(O)C[OH+]S(C)(=O)=O | O | 186.3 |

### CCCC(O)CS

| ion formed | atom | proton affinity (kcal/mol) |
| --- | --- | --- |
| CCCC([OH2+])CS | O | 195.4 |
| CCCC(O)C[SH2+] | S | 194.5 |

### CN(C)CC(O)CBr

| ion formed | atom | proton affinity (kcal/mol) |
| --- | --- | --- |
| C[NH+](C)CC(O)CBr | N | 229.3 |

### CN(C)CC(O)CC#N

| ion formed | atom | proton affinity (kcal/mol) |
| --- | --- | --- |
| C[NH+](C)CC(O)CC#N | N | 226.5 |
| CN(C)CC(O)CC#[NH+] | N | 195.0 |